Effects of one substituent, computed (isolated molecules, 298.15 K, ±0.6 kcal/mol)

Bond dissociation enthalpy:

| substituent | molecule | product | bond dissociation enthalpy (kcal/mol) |
| --- | --- | --- | --- |
| methoxycarbonyl | C=CC(OC(=O)CC=O)C(=O)OC | C=CC(OC(=O)[CH]C=O)C(=O)OC + [H] | 91.2 |
| 2-oxopropyl | C=CC(CC(C)=O)OC(=O)CC=O | C=CC(CC(C)=O)OC(=O)[CH]C=O + [H] | 90.9 |
| dimethylamino | C=CC(OC(=O)CC=O)N(C)C | C=CC(OC(=O)[CH]C=O)N(C)C + [H] | 92.3 |
| fluoromethyl | C=CC(CF)OC(=O)CC=O | C=CC(CF)OC(=O)[CH]C=O + [H] | 90.8 |
| H | C=CCOC(=O)CC=O | C=CCOC(=O)[CH]C=O + [H] | 90.9 |
| bromo | C=CC(Br)OC(=O)CC=O | C=CC(Br)OC(=O)[CH]C=O + [H] | 91.0 |
| methylsulfonyl | C=CC(OC(=O)CC=O)S(C)(=O)=O | C=CC(OC(=O)[CH]C=O)S(C)(=O)=O + [H] | 93.1 |
| hydroxy | C=CC(O)OC(=O)CC=O | C=CC(O)OC(=O)[CH]C=O + [H] | 90.9 |

Deprotonation enthalpy:

| substituent | molecule | product | deprotonation enthalpy (kcal/mol) |
| --- | --- | --- | --- |
| fluoro | CC(=O)CNC(=O)NCF | CC(=O)CNC(=O)[N-]CF | 349.2 |
| methyl | CCNC(=O)NCC(C)=O | CC[N-]C(=O)NCC(C)=O | 354.6 |
| dimethylamino | CC(=O)CNC(=O)NCN(C)C | CC(=O)CNC(=O)[N-]CN(C)C | 353.5 |
| methylthio | CSCNC(=O)NCC(C)=O | CSC[N-]C(=O)NCC(C)=O | 347.9 |
| carboxy | CC(=O)CNC(=O)NCC(=O)O | CC(=O)CNC(=O)[N-]CC(=O)O | 339.7 |
| trifluoromethyl | CC(=O)CNC(=O)NCC(F)(F)F | CC(=O)CNC(=O)[N-]CC(F)(F)F | 343.8 |
| vinyl | C=CCNC(=O)NCC(C)=O | C=CC[N-]C(=O)NCC(C)=O | 351.6 |
| methylsulfonyl | CC(=O)CNC(=O)NCS(C)(=O)=O | CC(=O)CNC(=O)[N-]CS(C)(=O)=O | 338.7 |

Proton affinity:

| substituent | molecule | product | proton affinity (kcal/mol) |
| --- | --- | --- | --- |
| cyclopropyl | CC(C)(C)COc1cccc(C2CC2)c1 | CC(C)(C)C[OH+]c1cccc(C2CC2)c1 | 196.9 |
| dimethylamino | CN(C)c1cccc(OCC(C)(C)C)c1 | CN(C)c1cccc([OH+]CC(C)(C)C)c1 | 200.9 |
| acetoxy | CC(=O)Oc1cccc(OCC(C)(C)C)c1 | CC(=O)Oc1cccc([OH+]CC(C)(C)C)c1 | 195.4 |
| tert-butyl | CC(C)(C)COc1cccc(C(C)(C)C)c1 | CC(C)(C)C[OH+]c1cccc(C(C)(C)C)c1 | 197.5 |
| methylsulfonyl | CC(C)(C)COc1cccc(S(C)(=O)=O)c1 | CC(C)(C)C[OH+]c1cccc(S(C)(=O)=O)c1 | 188.2 |
| carboxy | CC(C)(C)COc1cccc(C(=O)O)c1 | CC(C)(C)C[OH+]c1cccc(C(=O)O)c1 | 191.4 |
| vinyl | C=Cc1cccc(OCC(C)(C)C)c1 | C=Cc1cccc([OH+]CC(C)(C)C)c1 | 195.1 |
| hydroxy | CC(C)(C)COc1cccc(O)c1 | CC(C)(C)C[OH+]c1cccc(O)c1 | 194.8 |